# Heats of reaction (computed, gas phase, 298.15 K, ±2 kJ/mol)

reaction: type; reaction enthalpy (kJ/mol)
C#CCC(O)S + C (methane) → C#CCC (ethylacetylene) + OCS: exchange of groups with methane; 25.2
C#CCC(O)S + C (methane) → C#C (acetylene) + CCC(O)S: exchange of groups with methane; 26.0
C#CCC(O)[SiH3] → C#CCC(=O)[SiH3] + [H][H] (hydrogen): loss of hydrogen from the alcohol; 81.1
C#CCC(O)[SiH3] + C (methane) → C#CC (propyne) + CC(O)[SiH3]: exchange of groups with methane; 13.2
C#CCCC(O)CC + C (methane) → C#CCCC + CCCO (1-propanol): exchange of groups with methane; 30.5
C#CCCC(O)CC + C (methane) → C#C (acetylene) + CCCC(O)CC: exchange of groups with methane; 33.5